Computed conformers (gas phase, atoms numbered as in the SMILES, hydrogens last, ±0.004 eV):

**N#Cc1c(B(O)O)cc(/C(N)=N/O)c2c(F)[nH]nc12**

conformer,shape,energy above the lowest (eV)
1,C3-C4-B5-O6 -176°; C4-B5-O6-H20 -179°; C4-B5-O7-H21 -180°; C8-C9-C10-N11 -25°; C9-C10-N11-H23 -33°,0.000
2,C3-C4-B5-O6 -168°; C4-B5-O6-H20 -179°; C4-B5-O7-H21 -178°; C8-C9-C10-N11 -140°; C9-C10-N11-H23 168°,0.066

**CO[C@H]1CCC[C@H](SC)C[C@H]1CN**

conformer,shape,energy above the lowest (eV)
1,C1-O2-C3-C4 71°; C6-C7-S8-C9 73°; C10-C11-C12-N13 -166°; C11-C12-N13-H33 73°,0.000
2,C1-O2-C3-C4 71°; C6-C7-S8-C9 176°; C10-C11-C12-N13 -166°; C11-C12-N13-H33 71°,0.014
3,C1-O2-C3-C4 65°; C6-C7-S8-C9 75°; C10-C11-C12-N13 178°; C11-C12-N13-H33 -65°,0.048
4,C1-O2-C3-C4 81°; C6-C7-S8-C9 55°; C10-C11-C12-N13 -63°; C11-C12-N13-H33 -65°,0.049
5,C1-O2-C3-C4 73°; C6-C7-S8-C9 174°; C10-C11-C12-N13 -176°; C11-C12-N13-H33 71°,0.060

**CO[C@H]1CCC[C@@H](SC)C[C@@H]1CN**

conformer,shape,energy above the lowest (eV)
1,C1-O2-C3-C4 83°; C6-C7-S8-C9 -68°; C10-C11-C12-N13 -57°; C11-C12-N13-H33 -169°,0.000
2,C1-O2-C3-C4 70°; C6-C7-S8-C9 -55°; C10-C11-C12-N13 -66°; C11-C12-N13-H33 -80°,0.059
3,C1-O2-C3-C4 79°; C6-C7-S8-C9 -163°; C10-C11-C12-N13 68°; C11-C12-N13-H33 60°,0.074
4,C1-O2-C3-C4 87°; C6-C7-S8-C9 -176°; C10-C11-C12-N13 -62°; C11-C12-N13-H33 -167°,0.103
5,C1-O2-C3-C4 78°; C6-C7-S8-C9 -71°; C10-C11-C12-N13 171°; C11-C12-N13-H33 178°,0.104

**O=[N+]([O-])c1nccc(CCCC2CCC2)n1**

conformer,shape,energy above the lowest (eV)
1,O1-N2-C4-N5 -126°; C7-C8-C9-C10 115°; C8-C9-C10-C11 -64°; C9-C10-C11-C12 -179°; C10-C11-C12-C13 67°,0.000
2,O1-N2-C4-N5 -49°; C7-C8-C9-C10 -78°; C8-C9-C10-C11 -57°; C9-C10-C11-C12 -60°; C10-C11-C12-C13 -168°,0.007
3,O1-N2-C4-N5 54°; C7-C8-C9-C10 104°; C8-C9-C10-C11 178°; C9-C10-C11-C12 178°; C10-C11-C12-C13 -67°,0.007
4,O1-N2-C4-N5 49°; C7-C8-C9-C10 110°; C8-C9-C10-C11 176°; C9-C10-C11-C12 -178°; C10-C11-C12-C13 172°,0.009
5,O1-N2-C4-N5 178°; C7-C8-C9-C10 -121°; C8-C9-C10-C11 60°; C9-C10-C11-C12 61°; C10-C11-C12-C13 168°,0.043